## Conformers (computed, gas phase, atoms numbered as in the SMILES, hydrogens last, ±0.1 kcal/mol)

### C[S@@](=O)C[SiH2]C(C)(C)C

conformer  shape                                                     energy above the lowest (kcal/mol)
1          C1-S2-C4-Si5 179°; S2-C4-Si5-C6 66°; C4-Si5-C6-C7 -81°    0.00
2          C1-S2-C4-Si5 -76°; S2-C4-Si5-C6 -74°; C4-Si5-C6-C7 98°    0.07
3          C1-S2-C4-Si5 75°; S2-C4-Si5-C6 -180°; C4-Si5-C6-C7 -176°  0.49
4          C1-S2-C4-Si5 -83°; S2-C4-Si5-C6 166°; C4-Si5-C6-C7 -65°   0.54
5          C1-S2-C4-Si5 79°; S2-C4-Si5-C6 85°; C4-Si5-C6-C7 63°      0.61

### C[S@@](=O)C[SiH2]CC(=O)O

conformer  shape                                                                                                                        energy above the lowest (kcal/mol)
1          C1-S2-C4-Si5 -153°; S2-C4-Si5-C6 70°; C4-Si5-C6-C7 39°; Si5-C6-C7-O8 94°; C6-C7-O9-H19 3°; hydrogen bond O9-H···O3 1.73 Å    0.00
2          C1-S2-C4-Si5 -63°; S2-C4-Si5-C6 -50°; C4-Si5-C6-C7 103°; Si5-C6-C7-O8 96°; C6-C7-O9-H19 -1°; hydrogen bond O9-H···O3 1.70 Å  1.97
3          C1-S2-C4-Si5 -84°; S2-C4-Si5-C6 -74°; C4-Si5-C6-C7 -72°; Si5-C6-C7-O8 -108°; C6-C7-O9-H19 180°                               3.52
4          C1-S2-C4-Si5 -83°; S2-C4-Si5-C6 -65°; C4-Si5-C6-C7 -47°; Si5-C6-C7-O8 -9°; C6-C7-O9-H19 -180°                                3.77
5          C1-S2-C4-Si5 -111°; S2-C4-Si5-C6 65°; C4-Si5-C6-C7 71°; Si5-C6-C7-O8 104°; C6-C7-O9-H19 179°                                 3.91